Bond dissociation enthalpies of CN(C)CC(=O)OCS, computed (isolated molecules, 298.15 K, some bonds left out, ±2 kJ/mol):

{"bond": "C-O", "radicals_formed": "CN(C)C[C]=O + [O]CS", "bond_dissociation_enthalpy_kj_per_mol": 405.1}
{"bond": "C-H", "radicals_formed": "CN(C)CC(=O)O[CH]S + [H]", "bond_dissociation_enthalpy_kj_per_mol": 403.2}
{"bond": "C-H", "radicals_formed": "[CH2]N(C)CC(=O)OCS + [H]", "bond_dissociation_enthalpy_kj_per_mol": 388.7}
{"bond": "S-H", "radicals_formed": "CN(C)CC(=O)OC[S] + [H]", "bond_dissociation_enthalpy_kj_per_mol": 365.5}
{"bond": "C-C", "radicals_formed": "[CH2]N(C)C + O=[C]OCS", "bond_dissociation_enthalpy_kj_per_mol": 352.0}
{"bond": "C-H", "radicals_formed": "CN(C)[CH]C(=O)OCS + [H]", "bond_dissociation_enthalpy_kj_per_mol": 334.6}
{"bond": "C-N", "radicals_formed": "[CH3] + C[N]CC(=O)OCS", "bond_dissociation_enthalpy_kj_per_mol": 333.6}
{"bond": "C-S", "radicals_formed": "[CH2]OC(=O)CN(C)C + [SH]", "bond_dissociation_enthalpy_kj_per_mol": 310.2}
{"bond": "C-N", "radicals_formed": "C[N]C + [CH2]C(=O)OCS", "bond_dissociation_enthalpy_kj_per_mol": 308.7}